Conformers (computed, gas phase, atoms numbered as in the SMILES, hydrogens last, machine-learned potential, ±0.4 kJ/mol)

CO[C@@H]1C[C@@H](C(C)C)CCC1=O

conformer: shape | ΔE (kJ/mol)
1: C1-O2-C3-C4 -173°; C4-C5-C6-C7 -58° | 0.00
2: C1-O2-C3-C4 -164°; C4-C5-C6-C7 -177° | 5.96
3: C1-O2-C3-C4 -72°; C4-C5-C6-C7 -59° | 6.38
4: C1-O2-C3-C4 -167°; C4-C5-C6-C7 -55° | 14.78
5: C1-O2-C3-C4 -166°; C4-C5-C6-C7 69° | 17.27

CO[C@@H]1C[C@H](C(C)C)CCC1=O

1: C1-O2-C3-C4 -166°; C4-C5-C6-C7 70° | 0.00
2: C1-O2-C3-C4 -166°; C4-C5-C6-C7 -180° | 0.15
3: C1-O2-C3-C4 56°; C4-C5-C6-C7 67° | 8.45
4: C1-O2-C3-C4 57°; C4-C5-C6-C7 -180° | 8.85

CCC[C@@H](COC(C)=O)N(C)C

1: C1-C2-C3-C4 -178°; C2-C3-C4-C5 174°; C3-C4-C5-O6 -68°; C4-C5-O6-C7 -84°; C5-O6-C7-C8 177° | 0.00
2: C1-C2-C3-C4 -177°; C2-C3-C4-C5 176°; C3-C4-C5-O6 -68°; C4-C5-O6-C7 179°; C5-O6-C7-C8 180° | 0.94
3: C1-C2-C3-C4 175°; C2-C3-C4-C5 56°; C3-C4-C5-O6 47°; C4-C5-O6-C7 179°; C5-O6-C7-C8 178° | 2.25
4: C1-C2-C3-C4 171°; C2-C3-C4-C5 67°; C3-C4-C5-O6 -178°; C4-C5-O6-C7 81°; C5-O6-C7-C8 -179° | 2.79
5: C1-C2-C3-C4 -58°; C2-C3-C4-C5 -178°; C3-C4-C5-O6 -68°; C4-C5-O6-C7 107°; C5-O6-C7-C8 -179° | 3.28

O=C/C=C\OCC(=O)O

1: O1-C2-C3-C4 -179°; C3-C4-O5-C6 -180°; C4-O5-C6-C7 71°; O5-C6-C7-O8 -10°; C6-C7-O9-H15 179° | 0.00
2: O1-C2-C3-C4 18°; C3-C4-O5-C6 -142°; C4-O5-C6-C7 92°; O5-C6-C7-O8 -171°; C6-C7-O9-H15 -1°; hydrogen bond O9-H···O1 1.88 Å | 1.75
3: O1-C2-C3-C4 180°; C3-C4-O5-C6 171°; C4-O5-C6-C7 -80°; O5-C6-C7-O8 -171°; C6-C7-O9-H15 179° | 3.84
4: O1-C2-C3-C4 -179°; C3-C4-O5-C6 176°; C4-O5-C6-C7 179°; O5-C6-C7-O8 -1°; C6-C7-O9-H15 180° | 7.28